Bond lengths and angles of CC(C)(C)N1CCC(C(F)F)CC1, calculated (isolated molecules, atoms numbered as in the SMILES, hydrogens last):

| bond | length (Å) |
| --- | --- |
| C1-C2 | 1.529 |
| C2-C3 | 1.532 |
| C2-C4 | 1.529 |
| C2-N5 | 1.484 |
| N5-C6 | 1.459 |
| C6-C7 | 1.521 |
| C7-C8 | 1.523 |
| C8-C9 | 1.504 |
| C9-F10 | 1.362 |
| C9-F11 | 1.362 |
| C8-C12 | 1.523 |
| C12-C13 | 1.521 |
| C13-N5 | 1.459 |
| C1-H14 | 1.090 |
| C1-H15 | 1.089 |
| C1-H16 | 1.088 |
| C3-H17 | 1.090 |
| C3-H18 | 1.090 |
| C3-H19 | 1.090 |
| C4-H20 | 1.089 |
| C4-H21 | 1.090 |
| C4-H22 | 1.088 |
| C6-H23 | 1.103 |
| C6-H24 | 1.086 |
| C7-H25 | 1.090 |
| C7-H26 | 1.093 |
| C8-H27 | 1.095 |
| C9-H28 | 1.091 |
| C12-H29 | 1.093 |
| C12-H30 | 1.090 |
| C13-H31 | 1.086 |
| C13-H32 | 1.103 |

| angle | value (degrees) |
| --- | --- |
| C1-C2-C3 | 109.2 |
| C1-C2-C4 | 107.1 |
| C1-C2-N5 | 108.9 |
| C3-C2-C4 | 109.2 |
| C3-C2-N5 | 113.3 |
| C4-C2-N5 | 108.9 |
| C2-N5-C6 | 114.3 |
| C2-N5-C13 | 114.4 |
| C6-N5-C13 | 108.8 |
| N5-C6-C7 | 110.7 |
| C6-C7-C8 | 110.7 |
| C7-C8-C9 | 111.0 |
| C7-C8-C12 | 109.5 |
| C9-C8-C12 | 111.0 |